# Geometry, computed (gas phase, Å, at the energy minimum)

27
C8H15NO3
H -0.191 1.150 0.788
C -0.870 0.769 -1.217
H 0.166 -1.518 -0.321
H -4.359 0.552 2.480
H 2.067 0.613 0.194
C 0.402 1.260 -1.906
C -2.535 0.578 1.396
C 1.720 -0.239 -0.410
O -2.383 1.773 1.405
H 0.745 2.173 -1.412
O -1.677 -0.281 0.815
C 1.505 0.207 -1.844
H 0.190 1.526 -2.940
H -1.620 1.558 -1.173
C -3.681 -0.158 2.020
H -4.201 -0.736 1.260
H 3.869 -2.377 0.773
C -0.529 0.304 0.187
N 0.491 -0.719 0.218
C 3.152 -1.571 0.891
O 2.679 -1.255 -0.408
H 1.228 -0.675 -2.428
H 2.440 0.592 -2.250
H 3.650 -0.706 1.337
H -3.304 -0.856 2.765
H 2.338 -1.888 1.541
H -1.294 -0.079 -1.762

Structure: CO[C@H]1CCC[C@@H](OC(C)=O)N1